Calculated geometry (gas phase, Å, at the energy minimum)

O=C(Nc1cnn(C(=O)[C@H](NO)c2cnoc2)n1)N[C@@H]1CNCN1, C11H15N9O4

39
O=C(Nc1cnn(C(=O)[C@H](NO)c2cnoc2)n1)N[C@@H]1CNCN1
H -0.9130 -1.8563 -0.1158
C 2.4837 -0.7397 -1.3722
H -4.5236 0.7913 0.6356
N -3.1656 -0.4054 -2.0179
N -0.1393 -2.2378 1.8344
C 1.9785 3.0431 -1.6773
N 0.9453 3.6941 -1.1816
H 1.5707 -2.2873 3.0805
O 3.3865 -1.5180 -1.6215
O -4.2235 -0.2129 -1.1317
N -0.7334 0.9240 1.3990
C -2.5045 0.9190 -0.2988
H 2.9431 -2.4007 0.9173
H 0.7207 -0.3281 -0.4156
N 0.5948 1.4799 -0.9320
H 3.4610 0.7788 -2.2725
C -3.8041 0.5687 -0.1327
H 2.8113 3.5669 -2.1116
O -1.5011 0.1684 2.3389
H -0.3799 -3.0745 2.3472
C 1.2776 -1.9459 2.0910
N 0.1363 2.7272 -0.7376
H -1.2205 0.2556 -2.0405
H 1.4468 -3.1173 -0.9304
N 1.9772 -2.6773 1.0418
C 1.1970 -2.4051 -0.1498
H -0.1955 1.5622 1.9826
C 1.7643 1.6447 -1.5079
H -0.5955 -3.5580 0.2310
C -0.2331 -2.5447 0.3830
C -1.0474 2.9680 0.0067
H -2.4106 2.2006 1.3600
C -1.7067 1.7461 0.6584
C -2.1609 0.2630 -1.5173
N 1.3611 -1.0617 -0.6929
O -1.4786 4.0783 0.1216
N 2.5822 0.5883 -1.8243
H -1.1275 -0.7352 2.2261
H 1.4265 -0.8623 2.0265

Rotational constants (GHz): 0.290, 0.233, 0.170

C=CCCN(C)/C=C\[Si](C)(C)C, C10H21NSi

33
C=CCCN(C)/C=C\[Si](C)(C)C
H -4.8534 -1.7985 0.5087
H 0.8175 2.2348 -1.3764
C -3.0761 -0.7571 0.0664
C 3.3996 0.9427 0.0641
H -3.0265 1.1771 0.9638
C -4.0211 -1.6660 -0.1710
C -0.2486 1.3912 1.1328
H -0.6252 2.0869 1.8819
H 2.9860 1.6505 0.7832
H -3.9902 -2.2965 -1.0475
C 2.9796 -1.0038 -2.2050
H 1.2727 -2.0899 -0.2513
H 4.0970 1.4903 -0.5734
C 1.0127 -1.0594 -0.0179
H 0.8300 1.5130 1.0671
C -3.0518 0.1284 1.2723
C 1.1888 1.4097 -1.9825
H -0.3854 -1.9593 1.2596
N -0.5611 0.0464 1.5419
H 3.6779 -0.4325 -2.8183
H -1.8995 0.5123 3.0519
H 3.5455 -1.7823 -1.6910
Si 2.0906 0.1019 -0.9840
H -1.8917 -1.1739 2.5410
H -0.6869 1.6507 0.1639
H 1.8752 1.8288 -2.7214
C 0.0252 -1.0179 0.9096
H -3.9652 -0.0116 1.8540
H 2.2703 -1.4946 -2.8737
H -2.2532 -0.6537 -0.6328
H 3.9702 0.2007 0.6243
C -1.8475 -0.1461 2.1816
H 0.3445 0.9778 -2.5217

Rotational constants (GHz): 1.332, 0.392, 0.359

Fc1ccc(Cc2ccncc2)cc1, C12H10FN

24
Fc1ccc(Cc2ccncc2)cc1
H 1.0215 1.4779 -1.0106
H 1.5130 -1.1920 -1.2316
C 1.6893 2.0756 2.2311
H 1.7826 0.6318 3.8004
H 0.8673 -2.1042 0.1215
C -0.8108 -0.8974 -2.3673
C 1.1156 -0.0254 0.5203
C 1.4836 2.3426 0.8881
C -1.7252 -1.0458 -0.1808
N -3.1936 -0.7843 -2.0667
C -0.5988 -1.0380 -1.0015
C 0.7860 -1.1599 -0.4189
C 1.6160 0.7972 2.7465
F 1.9676 3.0966 3.0585
H 1.2710 -1.2597 2.2662
H -1.6249 -1.1382 0.8925
H 0.0222 -0.8831 -3.0575
C -2.1120 -0.7742 -2.8457
C 1.3277 -0.2517 1.8771
H -2.2925 -0.6605 -3.9071
H -3.8670 -0.9278 -0.1295
C -2.9823 -0.9210 -0.7529
H 1.5485 3.3585 0.5282
C 1.1952 1.2831 0.0397

Rotational constants (GHz): 1.775, 0.326, 0.323